**Computed conformers (gas phase, atoms numbered as in the SMILES, hydrogens last, machine-learned potential, ±0.004 eV)**

O=CC/C=C/Br

conformer	shape	energy above the lowest (eV)
1	O1-C2-C3-C4 -2°; C2-C3-C4-C5 -127°	0.000
2	O1-C2-C3-C4 -117°; C2-C3-C4-C5 -109°	0.006
3	O1-C2-C3-C4 -130°; C2-C3-C4-C5 117°	0.020
4	O1-C2-C3-C4 1°; C2-C3-C4-C5 -5°	0.043
5	O1-C2-C3-C4 118°; C2-C3-C4-C5 -24°	0.043

O=CC/C=C\Br

conformer	shape	energy above the lowest (eV)
1	O1-C2-C3-C4 0°; C2-C3-C4-C5 -179°	0.000
2	O1-C2-C3-C4 -120°; C2-C3-C4-C5 -93°	0.023

CSCC[C@H](Br)[S@@](C)=O

conformer	shape	energy above the lowest (eV)
1	C1-S2-C3-C4 -61°; S2-C3-C4-C5 -57°; C3-C4-C5-Br6 -71°; C4-C5-S7-C8 -168°	0.000
2	C1-S2-C3-C4 68°; S2-C3-C4-C5 63°; C3-C4-C5-Br6 49°; C4-C5-S7-C8 -155°	0.062
3	C1-S2-C3-C4 174°; S2-C3-C4-C5 -62°; C3-C4-C5-Br6 -63°; C4-C5-S7-C8 -167°	0.068
4	C1-S2-C3-C4 -72°; S2-C3-C4-C5 -178°; C3-C4-C5-Br6 -67°; C4-C5-S7-C8 -167°	0.086
5	C1-S2-C3-C4 -118°; S2-C3-C4-C5 59°; C3-C4-C5-Br6 -165°; C4-C5-S7-C8 -170°	0.092

NCOCOCC1CCC1

conformer	shape	energy above the lowest (eV)
1	H11-N1-C2-O3 57°; N1-C2-O3-C4 -177°; C2-O3-C4-O5 -68°; O3-C4-O5-C6 -68°; C4-O5-C6-C7 178°	0.000
2	H11-N1-C2-O3 -56°; N1-C2-O3-C4 178°; C2-O3-C4-O5 69°; O3-C4-O5-C6 69°; C4-O5-C6-C7 -93°	0.008
3	H11-N1-C2-O3 -60°; N1-C2-O3-C4 84°; C2-O3-C4-O5 -70°; O3-C4-O5-C6 -66°; C4-O5-C6-C7 -73°	0.009
4	H11-N1-C2-O3 56°; N1-C2-O3-C4 -176°; C2-O3-C4-O5 -67°; O3-C4-O5-C6 -69°; C4-O5-C6-C7 90°	0.019
5	H11-N1-C2-O3 57°; N1-C2-O3-C4 -91°; C2-O3-C4-O5 64°; O3-C4-O5-C6 180°; C4-O5-C6-C7 177°	0.037

ClCCCCCBr

conformer	shape	energy above the lowest (eV)
1	Cl1-C2-C3-C4 -65°; C2-C3-C4-C5 176°; C3-C4-C5-C6 56°; C4-C5-C6-Br7 59°	0.000
2	Cl1-C2-C3-C4 -65°; C2-C3-C4-C5 -178°; C3-C4-C5-C6 -180°; C4-C5-C6-Br7 -179°	0.006
3	Cl1-C2-C3-C4 -65°; C2-C3-C4-C5 -175°; C3-C4-C5-C6 179°; C4-C5-C6-Br7 67°	0.014
4	Cl1-C2-C3-C4 -180°; C2-C3-C4-C5 -180°; C3-C4-C5-C6 -180°; C4-C5-C6-Br7 180°	0.022
5	Cl1-C2-C3-C4 65°; C2-C3-C4-C5 174°; C3-C4-C5-C6 66°; C4-C5-C6-Br7 178°	0.034

CC#C[C@H](CO)CC(N)=O

conformer	shape	energy above the lowest (eV)
1	C3-C4-C5-O6 -173°; C4-C5-O6-H17 79°; C3-C4-C7-C8 75°; C4-C7-C8-N9 -92°; C7-C8-N9-H20 15°; hydrogen bond O6-H···O10 2.04 Å	0.000
2	C3-C4-C5-O6 -61°; C4-C5-O6-H17 59°; C3-C4-C7-C8 -171°; C4-C7-C8-N9 -147°; C7-C8-N9-H20 177°	0.077
3	C3-C4-C5-O6 164°; C4-C5-O6-H17 67°; C3-C4-C7-C8 -171°; C4-C7-C8-N9 106°; C7-C8-N9-H20 0°; hydrogen bond O6-H···O10 1.88 Å	0.094
4	C3-C4-C5-O6 -58°; C4-C5-O6-H17 -73°; C3-C4-C7-C8 64°; C4-C7-C8-N9 -89°; C7-C8-N9-H20 168°; hydrogen bond O6-H···O10 2.01 Å	0.100
5	C3-C4-C5-O6 -60°; C4-C5-O6-H17 59°; C3-C4-C7-C8 -65°; C4-C7-C8-N9 133°; C7-C8-N9-H20 -12°	0.114